# Computed bond dissociation enthalpies of Cc1ccc(C2(C)OCCO2)cc1 (gas phase, 298.15 K, from a machine-learned potential, ±2 kJ/mol)

bond: radicals formed; bond dissociation enthalpy (kJ/mol)
C-H: Cc1c[c]c(C2(C)OCCO2)cc1 + hydrogen atom ([H]); 474
C-H: Cc1[c]cc(C2(C)OCCO2)cc1 + hydrogen atom ([H]); 470
C-H: [CH2]C1(c2ccc(C)cc2)OCCO1 + hydrogen atom ([H]); 438
C-C: methyl radical ([CH3]) + CC1(c2cc[c]cc2)OCCO1; 432
C-C: Cc1cc[c]cc1 + C[C]1OCCO1; 415
C-H: Cc1ccc(C2(C)O[CH]CO2)cc1 + hydrogen atom ([H]); 400
C-H: [CH2]c1ccc(C2(C)OCCO2)cc1 + hydrogen atom ([H]); 374
C-C: Cc1ccc([C]2OCCO2)cc1 + methyl radical ([CH3]); 328